# Computed reaction enthalpies from bond strengths (isolated molecules, 298.15 K, bond dissociation enthalpies in kcal/mol, machine-learned potential, ±0.5 kcal/mol)

C#CC1CCC(C#N)C1 + hydrogen chloride (Cl) → N#CC1CCC(Cl)C1 + acetylene (C#C): ΔH 8.6 kcal/mol
  broken: C-C in C#CC1CCC(C#N)C1 121.4, Cl-H in hydrogen chloride (Cl) 103.0
  formed: C-Cl in N#CC1CCC(Cl)C1 82.6, C-H in acetylene (C#C) 133.2